## Tautomeric equilibria (calculated, isolated molecules, 298.15 K, ±0.3 kcal/mol)

tautomer A        tautomer B        ΔH (A to B) (kcal/mol)  ΔG (A to B) (kcal/mol)  B at equilibrium (%)
NCCSCC=O          NCCSC=CO          3.6                     3.9                     <1
NCSCC(N)=O        N=C(O)CSCN        12.0                    12.1                    <1
NCSCC(N)=O        NCSC=C(N)O        16.3                    16.6                    <1
NCSCC=O           NCSC=CO           3.8                     4.7                     <1
NCSC[N+](=O)[O-]  NCSC=[N+]([O-])O  10.3                    10.5                    <1
O=C(O)CCSCBr      OC(O)=CCSCBr      21.7                    21.8                    <1
O=C(O)CSCC(=O)O   O=C(O)CSC=C(O)O   15.9                    16.6                    <1
O=C(O)CSCC(=O)O   OC(O)=CSC=C(O)O   38.8                    39.1                    <1